Vibrations, computed (isolated molecules, harmonic)

CP(C)CO[SiH2]C1CCC1, C7H17OPSi

Harmonic vibrations (cm^-1): 12, 29, 50, 60, 132, 137, 153, 185, 192, 210, 245, 249, 267, 289, 394, 574, 651, 674, 709, 727, 732, 738, 784, 785, 829, 841, 870, 904, 924, 933, 936, 942, 958, 972, 990, 1028, 1036, 1050, 1103, 1181, 1213, 1248, 1259, 1271, 1275, 1284, 1302, 1311, 1321, 1343, 1464, 1470, 1473, 1482, 1485, 1492, 1493, 1521, 2204, 2216, 2994, 3034, 3036, 3042, 3050, 3054, 3065, 3072, 3101, 3106, 3125, 3125, 3128, 3130, 3131
Zero-point energy: 597 kJ/mol
Entropy at 298.15 K (vibrations below 60 cm^-1 counted as 60): 493.5 J/(mol K)
Rotational constants (GHz): 2.156, 0.403, 0.383

CSc1ncccc1OC(F)(F)F, C7H6F3NOS

Harmonic vibrations (cm^-1): 33, 59, 81, 95, 149, 172, 182, 247, 297, 336, 407, 446, 466, 499, 532, 557, 631, 636, 688, 720, 747, 764, 811, 848, 935, 960, 984, 990, 991, 1076, 1111, 1154, 1210, 1234, 1258, 1283, 1289, 1310, 1360, 1448, 1465, 1477, 1485, 1606, 1632, 3063, 3160, 3168, 3185, 3214, 3226
Zero-point energy: 333 kJ/mol
Entropy at 298.15 K (vibrations below 60 cm^-1 counted as 60): 456.7 J/(mol K)
Rotational constants (GHz): 1.024, 0.590, 0.408

CC(C)/C(=N/O)c1cc(CCO)cc([C@@H](O)NO)c1, C13H20N2O4

Harmonic vibrations (cm^-1): 21, 27, 38, 47, 55, 92, 95, 107, 147, 171, 193, 198, 219, 242, 262, 266, 275, 291, 315, 326, 349, 372, 379, 428, 431, 438, 446, 456, 491, 514, 529, 534, 578, 621, 673, 714, 737, 786, 846, 864, 870, 893, 908, 915, 935, 940, 948, 966, 976, 984, 1015, 1026, 1048, 1063, 1091, 1100, 1105, 1133, 1153, 1182, 1198, 1202, 1224, 1252, 1270, 1300, 1328, 1333, 1336, 1342, 1351, 1366, 1389, 1397, 1399, 1401, 1419, 1422, 1423, 1470, 1482, 1484, 1495, 1498, 1510, 1511, 1514, 1520, 1644, 1647, 1690, 3011, 3033, 3036, 3045, 3062, 3066, 3098, 3105, 3109, 3115, 3117, 3119, 3176, 3178, 3214, 3499, 3786, 3788, 3829, 3839
Zero-point energy: 861 kJ/mol
Entropy at 298.15 K (vibrations below 60 cm^-1 counted as 60): 612.0 J/(mol K)
Rotational constants (GHz): 0.370, 0.311, 0.202

CC(C)/C(=N\O)c1cc(CCO)cc([C@@H](O)NO)c1, C13H20N2O4

Harmonic vibrations (cm^-1): 17, 29, 37, 55, 76, 90, 104, 113, 134, 168, 191, 209, 223, 239, 241, 266, 281, 286, 315, 326, 330, 343, 356, 395, 399, 428, 435, 448, 472, 482, 521, 584, 614, 637, 664, 699, 706, 734, 818, 867, 881, 903, 916, 926, 931, 940, 944, 967, 982, 996, 1016, 1017, 1045, 1070, 1089, 1117, 1147, 1151, 1164, 1179, 1197, 1204, 1227, 1236, 1252, 1304, 1324, 1330, 1342, 1347, 1356, 1371, 1382, 1390, 1402, 1412, 1420, 1427, 1450, 1476, 1484, 1493, 1495, 1497, 1500, 1512, 1514, 1517, 1645, 1650, 1671, 3013, 3035, 3038, 3040, 3044, 3068, 3097, 3108, 3110, 3114, 3122, 3131, 3168, 3189, 3230, 3462, 3810, 3816, 3842, 3843
Zero-point energy: 860 kJ/mol
Entropy at 298.15 K (vibrations below 60 cm^-1 counted as 60): 613.9 J/(mol K)
Rotational constants (GHz): 0.405, 0.257, 0.176

c1noc2c1CCC2, C6H7NO

Harmonic vibrations (cm^-1): 132, 218, 247, 413, 561, 629, 644, 710, 720, 838, 867, 894, 908, 911, 968, 1007, 1065, 1122, 1167, 1198, 1225, 1231, 1288, 1304, 1338, 1376, 1415, 1490, 1498, 1518, 1519, 1668, 3048, 3054, 3070, 3100, 3108, 3127, 3247
Zero-point energy: 322 kJ/mol
Entropy at 298.15 K (vibrations below 60 cm^-1 counted as 60): 328.0 J/(mol K)
Rotational constants (GHz): 4.764, 2.016, 1.462

c1ccc(-c2ccnc(C3CC3)c2)cc1, C14H13N

Harmonic vibrations (cm^-1): 44, 58, 86, 106, 156, 195, 252, 282, 326, 350, 412, 419, 485, 523, 597, 623, 628, 655, 710, 743, 766, 774, 793, 831, 836, 856, 861, 889, 932, 939, 946, 989, 991, 1008, 1008, 1018, 1046, 1056, 1076, 1080, 1089, 1102, 1130, 1139, 1174, 1197, 1202, 1212, 1232, 1262, 1308, 1327, 1330, 1355, 1379, 1459, 1460, 1483, 1504, 1514, 1540, 1597, 1630, 1646, 1657, 3148, 3150, 3168, 3178, 3179, 3182, 3186, 3192, 3199, 3202, 3210, 3241, 3253
Zero-point energy: 609 kJ/mol
Entropy at 298.15 K (vibrations below 60 cm^-1 counted as 60): 456.0 J/(mol K)
Rotational constants (GHz): 1.720, 0.294, 0.263